Conformers of C=C[C@H](N/C=C\O)[S@](C)=O, calculated (isolated molecules, atoms numbered as in the SMILES, hydrogens last, ±0.1 kcal/mol)

conformer	shape	energy above the lowest (kcal/mol)
1	C1-C2-C3-N4 -131°; C2-C3-N4-C5 -53°; C3-N4-C5-C6 -108°; C5-C6-O7-H18 28°; C2-C3-S8-C9 -85°; hydrogen bond O7-H···O10 1.79 Å	0.00
2	C1-C2-C3-N4 -127°; C2-C3-N4-C5 1°; C3-N4-C5-C6 -85°; C5-C6-O7-H18 6°; C2-C3-S8-C9 180°; hydrogen bond O7-H···O10 1.75 Å	3.85
3	C1-C2-C3-N4 2°; C2-C3-N4-C5 143°; C3-N4-C5-C6 -72°; C5-C6-O7-H18 -13°; C2-C3-S8-C9 -157°; hydrogen bond N4-H···O10 2.12 Å	4.31
4	C1-C2-C3-N4 -129°; C2-C3-N4-C5 -48°; C3-N4-C5-C6 -105°; C5-C6-O7-H18 12°; C2-C3-S8-C9 -78°; hydrogen bond O7-H···O10 1.91 Å	4.67
5	C1-C2-C3-N4 -10°; C2-C3-N4-C5 177°; C3-N4-C5-C6 141°; C5-C6-O7-H18 179°; C2-C3-S8-C9 67°	4.68